**Reaction enthalpies from bond strengths (computed, gas phase, 298.15 K, bond dissociation enthalpies in kcal/mol, ±0.5 kcal/mol)**

CSc1ncns1 + CCl → C + CSc1nc(Cl)ns1: ΔH -3.3 kcal/mol
  broken: H-C in CSc1ncns1 113.0, C-Cl in CCl 83.6
  formed: H-C in C 104.7, C-Cl in CSc1nc(Cl)ns1 95.2